Calculated conformers (isolated molecules, atoms numbered as in the SMILES, hydrogens last, ±0.1 kcal/mol):

CP(C)O[C@@H]1CN[C@H]2[C@@H]1CCC[C@@H]2F:

conformer  shape                                                                                        energy above the lowest (kcal/mol)
1          C1-P2-O4-C5 -102°; P2-O4-C5-C6 -153°; N7 on C8 axial; C5 on C9 equatorial; F14 on C13 axial  0.00
2          C1-P2-O4-C5 116°; P2-O4-C5-C6 -162°; N7 on C8 axial; C5 on C9 equatorial; F14 on C13 axial   0.50
3          C1-P2-O4-C5 57°; P2-O4-C5-C6 -144°; N7 on C8 axial; C5 on C9 equatorial; F14 on C13 axial    1.40
4          C1-P2-O4-C5 158°; P2-O4-C5-C6 -149°; N7 on C8 axial; C5 on C9 equatorial; F14 on C13 axial   1.70

CP(C)OC[C@@]1(NO)CCCN[C@@H]1[N+](=O)[O-]:

conformer  shape                                                                                                                                                                                      energy above the lowest (kcal/mol)
1          C1-P2-O4-C5 -99°; P2-O4-C5-C6 178°; O4-C5-C6-N7 54°; C5-C6-N7-O8 58°; C6-N7-O8-H26 125°; C5 on C6 axial; N7 on C6 equatorial; N14 on C13 axial                                             0.00
2          C1-P2-O4-C5 157°; P2-O4-C5-C6 155°; O4-C5-C6-N7 -60°; C5-C6-N7-O8 -43°; C6-N7-O8-H26 -111°; C5 on C6 equatorial; N7 on C6 axial; N14 on C13 equatorial; hydrogen bond O8-H···O15 2.28 Å    0.62
3          C1-P2-O4-C5 -92°; P2-O4-C5-C6 -176°; O4-C5-C6-N7 -67°; C5-C6-N7-O8 -72°; C6-N7-O8-H26 128°; C5 on C6 axial; N7 on C6 equatorial; N14 on C13 axial; hydrogen bond N7-H···O16 2.15 Å         0.81
4          C1-P2-O4-C5 113°; P2-O4-C5-C6 -165°; O4-C5-C6-N7 -177°; C5-C6-N7-O8 -40°; C6-N7-O8-H26 -112°; C5 on C6 equatorial; N7 on C6 axial; N14 on C13 equatorial; hydrogen bond O8-H···O16 2.28 Å  1.01
5          C1-P2-O4-C5 170°; P2-O4-C5-C6 -163°; O4-C5-C6-N7 -64°; C5-C6-N7-O8 176°; C6-N7-O8-H26 120°; C5 on C6 equatorial; N7 on C6 axial; N14 on C13 equatorial                                     3.52